Isomers (computed, isolated molecules, 298.15 K):

C10H11NO3 (±1 kJ/mol)

| isomer | relative enthalpy (kJ/mol) |
| --- | --- |
| O=[N+]([O-])c1ccc([C@H]2C[C@@H]2CO)cc1 | 0.0 |
| O=[N+]([O-])c1ccc([C@H]2C[C@H]2CO)cc1 | 3.2 |

C9H15NO2 (±0.9 kJ/mol)

| isomer | relative enthalpy (kJ/mol) |
| --- | --- |
| CC(=O)[C@H]1C[C@@H](CN)CCC1=O | 0.0 |
| CC(=O)[C@H]1C[C@H](CN)CCC1=O | 0.4 |

C9H8N2O2 (±2 kJ/mol)

| isomer | relative enthalpy (kJ/mol) |
| --- | --- |
| Cc1nc2ccc(C(=O)O)cc2[nH]1 | 0.0 |
| NC(=O)c1c[nH]c2cc(O)ccc12 | 48.1 |
| COC(=O)c1ccc2nc[nH]c2c1 | 68.7 |
| CC(=O)c1nc2ccc(O)cc2[nH]1 | 73.2 |
| Cc1c[nH]c2cc([N+](=O)[O-])ccc12 | 347.1 |
| Cc1ccc2c([N+](=O)[O-])c[nH]c2c1 | 353.6 |

C6H7ClO2 (±1.7 kJ/mol)

| isomer | relative enthalpy (kJ/mol) |
| --- | --- |
| C=C(C)C(=O)C(=O)CCl | 0.0 |
| O=C(O)CC=C=CCCl | 13.4 |
| O=C(CCl)C(=O)C1CC1 | 26.7 |
| O=C(O)[C@H]1[C@@H]2[C@@H](CCl)[C@H]12 | 60.2 |
| C#C[C@H](Cl)CC(=O)OC | 68.6 |
| C#CCOC(=O)CCCl | 68.8 |
| C=CO[C@H](C=O)/C=C/Cl | 105.0 |
| COC(=O)[C@H]1C=C1CCl | 125.3 |

C7H10OS (±0.8 kJ/mol)

| isomer | relative enthalpy (kJ/mol) |
| --- | --- |
| C=C/C=C(\S)C(=O)CC | 0.0 |
| C=C/C=C(/S)C(=O)CC | 24.2 |

C11H13NOS (±1 kJ/mol)

| isomer | relative enthalpy (kJ/mol) |
| --- | --- |
| CS/C=C/c1cccc(NC(C)=O)c1 | 0.0 |
| CS/C=C\c1cccc(NC(C)=O)c1 | 1.7 |

C13H16O2 (±1 kJ/mol)

| isomer | relative enthalpy (kJ/mol) |
| --- | --- |
| O=C[C@H]1CCC[C@@H](Cc2ccccc2)O1 | 0.0 |
| O=C[C@H]1CCC[C@H](Cc2ccccc2)O1 | 4.4 |

C13H18O2 (±3 kJ/mol)

| isomer | relative enthalpy (kJ/mol) |
| --- | --- |
| OCC[C@H]1CC[C@H](Oc2ccccc2)C1 | 0.0 |
| CO[C@@H]1CC[C@@H](Oc2ccccc2)CC1 | 9.7 |
| COc1ccc([C@H]2CC[C@@H](CO)C2)cc1 | 12.0 |
| COC[C@H]1CC[C@@H](Oc2ccccc2)C1 | 35.0 |
| COc1ccc([C@H]2CC[C@@H](OC)C2)cc1 | 42.1 |
| COc1ccc([C@H]2CC[C@@H]2CCO)cc1 | 77.9 |